**Conformers (computed, gas phase, atoms numbered as in the SMILES, hydrogens last, machine-learned potential, ±0.1 kcal/mol)**

N=C(C[SiH3])c1ccc([N+](=O)[O-])cc1:

conformer,shape,energy above the lowest (kcal/mol)
1,N1-C2-C3-Si4 93°; N1-C2-C5-C6 -176°; C7-C8-N9-O10 -180°,0.00
2,N1-C2-C3-Si4 99°; N1-C2-C5-C6 138°; C7-C8-N9-O10 -1°,1.22
3,N1-C2-C3-Si4 79°; N1-C2-C5-C6 33°; C7-C8-N9-O10 -179°,1.34

N=C(Cc1ccc(C(F)(F)F)cc1)C(=O)O:

conformer,shape,energy above the lowest (kcal/mol)
1,N1-C2-C3-C4 0°; C2-C3-C4-C5 89°; C6-C7-C8-F9 -32°; N1-C2-C14-O15 180°; C2-C14-O16-H24 0°; hydrogen bond O16-H···N1 1.99 Å,0.00
2,N1-C2-C3-C4 95°; C2-C3-C4-C5 85°; C6-C7-C8-F9 155°; N1-C2-C14-O15 177°; C2-C14-O16-H24 0°; hydrogen bond O16-H···N1 1.98 Å,1.20
3,N1-C2-C3-C4 -102°; C2-C3-C4-C5 77°; C6-C7-C8-F9 97°; N1-C2-C14-O15 -173°; C2-C14-O16-H24 -179°,2.29
4,N1-C2-C3-C4 -103°; C2-C3-C4-C5 63°; C6-C7-C8-F9 95°; N1-C2-C14-O15 4°; C2-C14-O16-H24 -180°,2.36

N=C(Cc1ccc(C(F)(F)F)cc1)c1ccco1:

conformer,shape,energy above the lowest (kcal/mol)
1,N1-C2-C3-C4 105°; C2-C3-C4-C5 -52°; C6-C7-C8-F9 -174°; N1-C2-C14-C15 -179°,0.00
2,N1-C2-C3-C4 -108°; C2-C3-C4-C5 -132°; C6-C7-C8-F9 -173°; N1-C2-C14-C15 178°,0.05
3,N1-C2-C3-C4 0°; C2-C3-C4-C5 89°; C6-C7-C8-F9 89°; N1-C2-C14-C15 -1°,0.97
4,N1-C2-C3-C4 -104°; C2-C3-C4-C5 -113°; C6-C7-C8-F9 82°; N1-C2-C14-C15 13°,1.42
5,N1-C2-C3-C4 -1°; C2-C3-C4-C5 -92°; C6-C7-C8-F9 34°; N1-C2-C14-C15 180°,1.53

N=C(Cc1ccc(Cl)cc1)B(O)O:

conformer,shape,energy above the lowest (kcal/mol)
1,N1-C2-C3-C4 102°; C2-C3-C4-C5 91°; N1-C2-B11-O12 174°; C2-B11-O12-H21 -178°; C2-B11-O13-H22 0°; hydrogen bond O13-H···N1 2.23 Å,0.00
2,N1-C2-C3-C4 109°; C2-C3-C4-C5 -60°; N1-C2-B11-O12 -143°; C2-B11-O12-H21 3°; C2-B11-O13-H22 6°,5.01
3,N1-C2-C3-C4 105°; C2-C3-C4-C5 -66°; N1-C2-B11-O12 -7°; C2-B11-O12-H21 178°; C2-B11-O13-H22 179°,5.24
4,N1-C2-C3-C4 -110°; C2-C3-C4-C5 85°; N1-C2-B11-O12 42°; C2-B11-O12-H21 7°; C2-B11-O13-H22 2°,6.99